**Bonds broken and formed (calculated, gas phase, 298.15 K, bond dissociation enthalpies in kJ/mol, ±2 kJ/mol)**

CC(C)COP(=O)(O)O + bromine, BrBr -> CC(CBr)COP(=O)(O)O + hydrogen bromide, Br; broken C-H in CC(C)COP(=O)(O)O 428.7, Br-Br in bromine, BrBr 192.5; formed C-Br in CC(CBr)COP(=O)(O)O 301.4, H-Br in hydrogen bromide, Br 364.7; ΔH 621.2 - 666.1 = -44.9 kJ/mol

CN(C)COP(=O)(O)O + hydrogen fluoride, F -> CN(C)CF + phosphoric acid, O=P(O)(O)O; broken C-O in CN(C)COP(=O)(O)O 382.9, F-H in hydrogen fluoride, F 570.3; formed C-F in CN(C)CF 464.9, O-H in phosphoric acid, O=P(O)(O)O 479.8; ΔH 953.2 - 944.7 = 8.5 kJ/mol

Nc1ccc(COP(=O)(O)O)cc1 + ammonia, N -> hydrazine, NN + O=P(O)(O)OCc1ccccc1; broken N-C in Nc1ccc(COP(=O)(O)O)cc1 441.1, N-H in ammonia, N 448.6; formed N-N in hydrazine, NN 273.5, C-H in O=P(O)(O)OCc1ccccc1 472.1; ΔH 889.7 - 745.6 = 144.1 kJ/mol